Tautomeric equilibria, computed (isolated molecules, 298.15 K, from a machine-learned potential, ±0.018 eV):

tautomer A: tautomer B | ΔH (A to B) (eV) | ΔG (A to B) (eV)
- CC(C)(C)C(CBr)=NO: CC(C)(C)C(CBr)N=O | 0.731 | 0.701